Isomers of C6H8Cl2S (computed, isolated molecules, 298.15 K, ±0.8 kJ/mol)

isomer: ΔH relative to the lowest isomer listed (kJ/mol)
- C=C[C@@H](Cl)S/C=C\CCl: 0
- C=C[C@@H](Cl)S/C=C/CCl: 0